A distorted molecule, calculated positions (Å) and forces (kcal/mol/Å, ±0.2). Atoms in the order of the SMILES, hydrogens last

Cc1ccc([C@@H]2O[C@@H]2c2ccc(Cl)cc2)cc1:

Energy above the relaxed shape: 145.6 kcal/mol

30
positions, forces
C 2.467 3.280 0.479 -34.3 -30.3 81.9
C 1.189 2.449 0.396 64.6 72.9 67.1
C 0.515 2.304 -0.701 -15.3 16.6 -132.5
C -0.716 1.686 -0.731 -19.0 -78.0 -84.5
C -1.095 0.946 0.344 -75.8 60.3 80.5
C -2.522 0.332 0.313 61.9 -80.7 -4.6
O -2.747 -0.824 1.304 5.1 43.4 -65.4
C -2.424 -1.174 -0.129 -146.2 45.7 30.4
C -1.280 -1.914 -0.312 169.2 -41.9 59.3
C -0.995 -2.574 -1.514 -57.8 40.2 -64.7
C 0.225 -3.030 -1.876 52.3 -63.7 -28.5
C 1.251 -3.154 -0.828 14.6 -129.3 -330.0
Cl 2.604 -4.163 -1.278 5.7 5.1 2.6
C 1.097 -2.698 0.253 -107.2 172.4 339.8
C -0.121 -1.974 0.687 -62.6 -35.2 -150.3
C -0.550 1.444 1.661 -119.2 -115.1 -71.4
C 0.567 2.077 1.562 96.3 27.1 149.5
H 2.563 3.903 1.426 -6.5 -26.5 -23.4
H 3.204 2.549 0.435 45.2 -23.6 9.1
H 2.659 3.903 -0.281 1.9 50.7 -70.7
H 0.916 2.647 -1.700 -8.0 -3.5 31.3
H -1.159 1.340 -1.799 18.8 29.8 57.0
H -3.332 0.986 -0.045 2.6 -16.7 14.2
H -3.364 -1.633 -0.722 45.1 29.6 32.9
H -1.808 -2.413 -2.342 34.6 -17.4 33.9
H 0.477 -3.586 -2.930 -20.2 39.5 63.9
H 1.648 -2.653 1.151 42.5 -19.6 5.0
H -0.294 -1.527 1.590 3.9 19.3 51.6
H -1.092 1.024 2.520 17.6 13.5 -1.6
H 1.021 2.148 2.740 -9.8 15.4 -82.5